Reaction thermochemistry (calculated, gas phase, 298.15 K, machine-learned potential, ±0.9 kcal/mol)

{"reaction": "COC(=O)CNc1cccc(C(=O)OC)c1 + C (methane) ⇌ CCNc1cccc(C(=O)OC)c1 + COC=O (methyl formate)", "delta_h_kcal_per_mol": 9.0}
{"reaction": "COC(=O)CNc1cccc(C(=O)OC)c1 + ClCl (chlorine) ⇌ COC(=O)CNc1cc(Cl)cc(C(=O)OC)c1 + Cl (hydrogen chloride)", "delta_h_kcal_per_mol": -29.1}
{"reaction": "COC(=O)CNc1cccc(C(=O)OC)c1 + O[N+](=O)[O-] (nitric acid) ⇌ COC(=O)CNc1ccc([N+](=O)[O-])c(C(=O)OC)c1 + O (water)", "delta_h_kcal_per_mol": -25.3}
{"reaction": "COC(=O)CNc1cccc(C(=O)OC)c1 + ClCl (chlorine) ⇌ COC(=O)c1cccc(NC(Cl)C(=O)OC)c1 + Cl (hydrogen chloride)", "delta_h_kcal_per_mol": -30.0}
{"reaction": "COC(=O)CNc1cccc(C(=O)OC)c1 + O (water) ⇌ CO (methanol) + COC(=O)CNc1cccc(C(=O)O)c1", "delta_h_kcal_per_mol": 4.8}
{"reaction": "COC(=O)CNc1cccc(C(=O)OC)c1 + C (methane) ⇌ COC(=O)CNc1cccc(C)c1 + COC=O (methyl formate)", "delta_h_kcal_per_mol": 10.4}
{"reaction": "COC(=O)CNc1cccc(C(=O)OC)c1 + O[N+](=O)[O-] (nitric acid) ⇌ COC(=O)CNc1cccc(C(=O)OC)c1[N+](=O)[O-] + O (water)", "delta_h_kcal_per_mol": -23.9}
{"reaction": "COC(=O)CNc1cccc(C(=O)OC)c1 + ClCl (chlorine) ⇌ COC(=O)CNc1cc(C(=O)OC)ccc1Cl + Cl (hydrogen chloride)", "delta_h_kcal_per_mol": -30.3}
{"reaction": "COC(=O)CNc1cccc(C(C)C)c1 + ClCl (chlorine) ⇌ COC(=O)CNc1cccc(C(C)CCl)c1 + Cl (hydrogen chloride)", "delta_h_kcal_per_mol": -29.1}
{"reaction": "COC(=O)CNc1cccc(C(C)C)c1 + O[N+](=O)[O-] (nitric acid) ⇌ COC(=O)CNc1cccc(C(C)C)c1[N+](=O)[O-] + O (water)", "delta_h_kcal_per_mol": -27.7}
{"reaction": "COC(=O)CNc1cccc(C(C)C)c1 + O (water) ⇌ CC(C)c1cccc(NCC(=O)O)c1 + CO (methanol)", "delta_h_kcal_per_mol": 5.1}
{"reaction": "COC(=O)CNc1cccc(C(C)C)c1 + ClCl (chlorine) ⇌ COC(=O)CNc1cc(Cl)cc(C(C)C)c1 + Cl (hydrogen chloride)", "delta_h_kcal_per_mol": -30.3}
{"reaction": "COC(=O)CNc1cccc(C(C)C)c1 + ClCl (chlorine) ⇌ COC(=O)CNc1ccc(Cl)c(C(C)C)c1 + Cl (hydrogen chloride)", "delta_h_kcal_per_mol": -29.3}
{"reaction": "COC(=O)CNc1cccc(C(C)C)c1 + C (methane) ⇌ CCNc1cccc(C(C)C)c1 + COC=O (methyl formate)", "delta_h_kcal_per_mol": 9.0}
{"reaction": "COC(=O)CNc1cccc(C(C)C)c1 + C (methane) ⇌ CC (ethane) + CCc1cccc(NCC(=O)OC)c1", "delta_h_kcal_per_mol": 3.8}
{"reaction": "COC(=O)CNc1cccc(C(C)C)c1 + ClCl (chlorine) ⇌ COC(=O)C(Cl)Nc1cccc(C(C)C)c1 + Cl (hydrogen chloride)", "delta_h_kcal_per_mol": -30.7}
{"reaction": "COC(=O)CNc1cccc(C(N)=O)c1 + O[N+](=O)[O-] (nitric acid) ⇌ COC(=O)CNc1ccc([N+](=O)[O-])c(C(N)=O)c1 + O (water)", "delta_h_kcal_per_mol": -26.3}
{"reaction": "COC(=O)CNc1cccc(C(N)=O)c1 + O[N+](=O)[O-] (nitric acid) ⇌ COC(=O)CNc1cc(C(N)=O)ccc1[N+](=O)[O-] + O (water)", "delta_h_kcal_per_mol": -30.6}
{"reaction": "COC(=O)CNc1cccc(C(N)=O)c1 + ClCl (chlorine) ⇌ NC(=O)c1cccc(NCC(=O)OCCl)c1 + Cl (hydrogen chloride)", "delta_h_kcal_per_mol": -27.7}
{"reaction": "COC(=O)CNc1cccc(C(N)=O)c1 + C (methane) ⇌ COC(=O)CNc1cccc(C)c1 + NC=O (formamide)", "delta_h_kcal_per_mol": 9.0}
{"reaction": "COC(=O)CNc1cccc(C(N)=O)c1 + ClCl (chlorine) ⇌ COC(=O)C(Cl)Nc1cccc(C(N)=O)c1 + Cl (hydrogen chloride)", "delta_h_kcal_per_mol": -30.1}
{"reaction": "COC(=O)CNc1cccc(C(N)=O)c1 + C (methane) ⇌ CCNc1cccc(C(N)=O)c1 + COC=O (methyl formate)", "delta_h_kcal_per_mol": 9.0}
{"reaction": "COC(=O)CNc1cccc(C(N)=O)c1 + ClCl (chlorine) ⇌ COC(=O)CNc1cc(C(N)=O)ccc1Cl + Cl (hydrogen chloride)", "delta_h_kcal_per_mol": -30.2}
{"reaction": "COC(=O)CNc1cccc(C(N)=O)c1 + O (water) ⇌ CO (methanol) + NC(=O)c1cccc(NCC(=O)O)c1", "delta_h_kcal_per_mol": 5.2}